Reaction thermochemistry (calculated, gas phase, 298.15 K, machine-learned potential, ±0.8 kcal/mol)

reaction: type, heat of reaction (kcal/mol), Gibbs energy of reaction (kcal/mol)
O=C1CC(S)CCN1Cc1ccccc1 + ClCl (chlorine) ⇌ O=C1CC(S)CCN1Cc1ccc(Cl)cc1 + Cl (hydrogen chloride): chlorination of the aromatic ring, -29.3, -28.7
O=C1CC(S)CCN1Cc1ccccc1 + ClCl (chlorine) ⇌ O=C1CC(S)CCN1Cc1cccc(Cl)c1 + Cl (hydrogen chloride): chlorination of the aromatic ring, -29.5, -28.7
O=C1CC(S)CCN1Cc1ccccc1 + ClCl (chlorine) ⇌ O=C1CC(S)CC(Cl)N1Cc1ccccc1 + Cl (hydrogen chloride): chlorination of a saturated carbon, -32.6, -32.3
O=C1CC(S)CCN1Cc1ccccc1 + ClCl (chlorine) ⇌ O=C1CC(S)CCN1C(Cl)c1ccccc1 + Cl (hydrogen chloride): chlorination of a saturated carbon, -29.2, -29.0
O=C1CC(S)CCN1Cl + ClCl (chlorine) ⇌ O=C1C(Cl)C(S)CCN1Cl + Cl (hydrogen chloride): chlorination of a saturated carbon, -26.3, -25.5
O=C1CC(S)CCN1Cl + ClCl (chlorine) ⇌ O=C1CC(S)CC(Cl)N1Cl + Cl (hydrogen chloride): chlorination of a saturated carbon, -31.0, -30.2
O=C1CC(S)CCN1F + ClCl (chlorine) ⇌ O=C1CC(S)CC(Cl)N1F + Cl (hydrogen chloride): chlorination of a saturated carbon, -30.3, -29.6
O=C1CC(S)CCN1F + ClCl (chlorine) ⇌ O=C1C(Cl)C(S)CCN1F + Cl (hydrogen chloride): chlorination of a saturated carbon, -25.7, -24.9
O=C1CC(S)CCN1O + ClCl (chlorine) ⇌ O=C1CC(S)CC(Cl)N1O + Cl (hydrogen chloride): chlorination of a saturated carbon, -30.9, -30.2
O=C1CC(S)CCN1O + ClCl (chlorine) ⇌ O=C1CC(S)C(Cl)CN1O + Cl (hydrogen chloride): chlorination of a saturated carbon, -28.9, -28.1
O=C1CC(S)CCN1[N+](=O)[O-] + ClCl (chlorine) ⇌ O=C1CC(S)(Cl)CCN1[N+](=O)[O-] + Cl (hydrogen chloride): chlorination of a saturated carbon, -28.8, -27.8
O=C1CC(S)CCN1[N+](=O)[O-] + ClCl (chlorine) ⇌ O=C1CC(S)C(Cl)CN1[N+](=O)[O-] + Cl (hydrogen chloride): chlorination of a saturated carbon, -28.5, -27.6
O=C1CC(S)CCN1c1ccccc1 + ClCl (chlorine) ⇌ O=C1CC(S)(Cl)CCN1c1ccccc1 + Cl (hydrogen chloride): chlorination of a saturated carbon, -29.5, -28.4
O=C1CC(S)CCN1c1ccccc1 + O[N+](=O)[O-] (nitric acid) ⇌ O=C1CC(S)CCN1c1ccc([N+](=O)[O-])cc1 + O (water): nitration of the aromatic ring with nitric acid, -30.8, -29.2
O=C1CC(S)CCN1c1ccccc1 + ClCl (chlorine) ⇌ O=C1C(Cl)C(S)CCN1c1ccccc1 + Cl (hydrogen chloride): chlorination of a saturated carbon, -27.0, -26.1
O=C1CC(S)CCN1c1ccccc1 + O[N+](=O)[O-] (nitric acid) ⇌ O=C1CC(S)CCN1c1ccccc1[N+](=O)[O-] + O (water): nitration of the aromatic ring with nitric acid, -28.6, -26.6
O=C1CC([N+](=O)[O-])CCN1Br + 3 [H][H] (hydrogen) ⇌ NC1CCN(Br)C(=O)C1 + 2 O (water): reduction of the nitro group with hydrogen, -105.4, -102.2
O=C1CC([N+](=O)[O-])CCN1Br + ClCl (chlorine) ⇌ O=C1CC([N+](=O)[O-])CC(Cl)N1Br + Cl (hydrogen chloride): chlorination of a saturated carbon, -29.8, -29.3
O=C1CC([N+](=O)[O-])CCN1Br + ClCl (chlorine) ⇌ O=C1CC([N+](=O)[O-])C(Cl)CN1Br + Cl (hydrogen chloride): chlorination of a saturated carbon, -26.5, -26.2
O=C1CC([N+](=O)[O-])CCN1C1CC1 + ClCl (chlorine) ⇌ O=C1CC([N+](=O)[O-])CCN1C1CC1Cl + Cl (hydrogen chloride): chlorination of a saturated carbon, -28.1, -26.9
O=C1CC([N+](=O)[O-])CCN1C1CC1 + 3 [H][H] (hydrogen) ⇌ NC1CCN(C2CC2)C(=O)C1 + 2 O (water): reduction of the nitro group with hydrogen, -104.6, -101.3
O=C1CC([N+](=O)[O-])CCN1C1CC1 + ClCl (chlorine) ⇌ O=C1CC(Cl)([N+](=O)[O-])CCN1C1CC1 + Cl (hydrogen chloride): chlorination of a saturated carbon, -26.6, -25.4
O=C1CC([N+](=O)[O-])CCN1C1CC1 + [H][H] (hydrogen) ⇌ CCCN1CCC([N+](=O)[O-])CC1=O: opening of the three-membered ring with hydrogen, -38.2, -30.5
O=C1CC([N+](=O)[O-])CCN1F + 3 [H][H] (hydrogen) ⇌ NC1CCN(F)C(=O)C1 + 2 O (water): reduction of the nitro group with hydrogen, -106.2, -102.9
O=C1CC([N+](=O)[O-])CCN1F + ClCl (chlorine) ⇌ O=C1CC([N+](=O)[O-])CC(Cl)N1F + Cl (hydrogen chloride): chlorination of a saturated carbon, -28.9, -28.5
O=C1CC([N+](=O)[O-])CCN1F + ClCl (chlorine) ⇌ O=C1C(Cl)C([N+](=O)[O-])CCN1F + Cl (hydrogen chloride): chlorination of a saturated carbon, -23.9, -23.3
O=C1CC([N+](=O)[O-])CCN1c1ccccc1 + O[N+](=O)[O-] (nitric acid) ⇌ O=C1CC([N+](=O)[O-])CCN1c1ccc([N+](=O)[O-])cc1 + O (water): nitration of the aromatic ring with nitric acid, -30.5, -28.9
O=C1CC([N+](=O)[O-])CCN1c1ccccc1 + 3 [H][H] (hydrogen) ⇌ NC1CCN(c2ccccc2)C(=O)C1 + 2 O (water): reduction of the nitro group with hydrogen, -104.4, -101.3
O=C1CC([N+](=O)[O-])CCN1c1ccccc1 + O[N+](=O)[O-] (nitric acid) ⇌ O=C1CC([N+](=O)[O-])CCN1c1cccc([N+](=O)[O-])c1 + O (water): nitration of the aromatic ring with nitric acid, -30.0, -28.2
O=C1CC([N+](=O)[O-])CCN1c1ccccc1 + ClCl (chlorine) ⇌ O=C1C(Cl)C([N+](=O)[O-])CCN1c1ccccc1 + Cl (hydrogen chloride): chlorination of a saturated carbon, -25.2, -24.4
O=C1CC(c2ccccc2)CCN1 + ClCl (chlorine) ⇌ O=C1CC(c2ccccc2Cl)CCN1 + Cl (hydrogen chloride): chlorination of the aromatic ring, -28.7, -28.5
O=C1CC(c2ccccc2)CCN1 + ClCl (chlorine) ⇌ O=C1CC(c2ccccc2)C(Cl)CN1 + Cl (hydrogen chloride): chlorination of a saturated carbon, -29.5, -29.4
O=C1CC(c2ccccc2)CCN1 + O[N+](=O)[O-] (nitric acid) ⇌ O=C1CC(c2ccccc2[N+](=O)[O-])CCN1 + O (water): nitration of the aromatic ring with nitric acid, -27.5, -25.8
O=C1CC(c2ccccc2)CCN1 + O[N+](=O)[O-] (nitric acid) ⇌ O=C1CC(c2ccc([N+](=O)[O-])cc2)CCN1 + O (water): nitration of the aromatic ring with nitric acid, -30.3, -29.3
O=C1CC(c2ccccc2)CCN1C1CC1 + ClCl (chlorine) ⇌ O=C1CC(Cl)(c2ccccc2)CCN1C1CC1 + Cl (hydrogen chloride): chlorination of a saturated carbon, -30.5, -29.3
O=C1CC(c2ccccc2)CCN1C1CC1 + [H][H] (hydrogen) ⇌ CCCN1CCC(c2ccccc2)CC1=O: opening of the three-membered ring with hydrogen, -37.8, -30.3
O=C1CC(c2ccccc2)CCN1C1CC1 + [H][H] (hydrogen) ⇌ CC(C)N1CCC(c2ccccc2)CC1=O: opening of the three-membered ring with hydrogen, -39.1, -31.2
O=C1CC(c2ccccc2)CCN1C1CC1 + O[N+](=O)[O-] (nitric acid) ⇌ O=C1CC(c2cccc([N+](=O)[O-])c2)CCN1C1CC1 + O (water): nitration of the aromatic ring with nitric acid, -30.6, -28.9